Conformers (computed, gas phase, atoms numbered as in the SMILES, hydrogens last, ±0.004 eV):

**O=S(=O)(N[C@H]1C[C@@H]2CCNC[C@H]2CN1)c1cccnc1**

conformer: shape | ΔE (eV)
1: O1-S2-N4-C5 -17°; S2-N4-C5-C6 173°; O1-S2-C15-C16 -172°; N4 on C5 axial; C8 on C7 equatorial; C11 on C12 equatorial; C6 on C7 equatorial; C13 on C12 equatorial | 0.000
2: O1-S2-N4-C5 -17°; S2-N4-C5-C6 173°; O1-S2-C15-C16 2°; N4 on C5 axial; C8 on C7 equatorial; C11 on C12 equatorial; C6 on C7 equatorial; C13 on C12 equatorial | 0.003
3: O1-S2-N4-C5 -28°; S2-N4-C5-C6 90°; O1-S2-C15-C16 5°; N4 on C5 axial; C8 on C7 equatorial; C11 on C12 equatorial; C6 on C7 equatorial; C13 on C12 equatorial | 0.083
4: O1-S2-N4-C5 -50°; S2-N4-C5-C6 95°; O1-S2-C15-C16 -163°; N4 on C5 axial; C8 on C7 equatorial; C11 on C12 equatorial; C6 on C7 equatorial; C13 on C12 equatorial | 0.096
5: O1-S2-N4-C5 173°; S2-N4-C5-C6 74°; O1-S2-C15-C16 153° | 0.282

**O=S(=O)(N[C@H]1C[C@@H]2CCNC[C@@H]2CN1)c1cccnc1**

1: O1-S2-N4-C5 -177°; S2-N4-C5-C6 101°; O1-S2-C15-C16 28°; N4 on C5 equatorial; C8 on C7 axial; C11 on C12 equatorial; C6 on C7 equatorial; C13 on C12 axial | 0.000
2: O1-S2-N4-C5 -177°; S2-N4-C5-C6 101°; O1-S2-C15-C16 -149°; N4 on C5 equatorial; C8 on C7 axial; C11 on C12 equatorial; C6 on C7 equatorial; C13 on C12 axial | 0.010
3: O1-S2-N4-C5 153°; S2-N4-C5-C6 68°; O1-S2-C15-C16 -126°; N4 on C5 equatorial; C8 on C7 axial; C11 on C12 equatorial; C6 on C7 equatorial; C13 on C12 axial | 0.039
4: O1-S2-N4-C5 -29°; S2-N4-C5-C6 89°; O1-S2-C15-C16 6°; N4 on C5 equatorial; C8 on C7 axial; C11 on C12 equatorial; C6 on C7 equatorial; C13 on C12 axial | 0.055
5: O1-S2-N4-C5 -156°; S2-N4-C5-C6 -179°; O1-S2-C15-C16 -160°; N4 on C5 equatorial; C8 on C7 axial; C11 on C12 equatorial; C6 on C7 equatorial; C13 on C12 axial | 0.066

**COC(=O)[C@]1(OCN[C@@H]2CSCC[C@H](C(F)(F)F)S2)CCC[C@H]1S**

1: C1-O2-C3-O4 0°; O2-C3-C5-O6 -146°; C3-C5-O6-C7 57°; C5-O6-C7-N8 -148°; O6-C7-N8-C9 85° | 0.000
2: C1-O2-C3-O4 -2°; O2-C3-C5-O6 155°; C3-C5-O6-C7 -62°; C5-O6-C7-N8 113°; O6-C7-N8-C9 53°; hydrogen bond N8-H···O4 2.22 Å | 0.088
3: C1-O2-C3-O4 -2°; O2-C3-C5-O6 164°; C3-C5-O6-C7 -60°; C5-O6-C7-N8 175°; O6-C7-N8-C9 -51° | 0.107
4: C1-O2-C3-O4 -1°; O2-C3-C5-O6 36°; C3-C5-O6-C7 59°; C5-O6-C7-N8 140°; O6-C7-N8-C9 67° | 0.111
5: C1-O2-C3-O4 0°; O2-C3-C5-O6 -115°; C3-C5-O6-C7 64°; C5-O6-C7-N8 -146°; O6-C7-N8-C9 63° | 0.134

**COC(=O)[C@]1(OCN[C@@H]2CSCC[C@@H](C(F)(F)F)S2)CCC[C@H]1S**

1: C1-O2-C3-O4 1°; O2-C3-C5-O6 -156°; C3-C5-O6-C7 40°; C5-O6-C7-N8 163°; O6-C7-N8-C9 -63° | 0.000
2: C1-O2-C3-O4 -1°; O2-C3-C5-O6 -175°; C3-C5-O6-C7 54°; C5-O6-C7-N8 124°; O6-C7-N8-C9 64° | 0.050
3: C1-O2-C3-O4 -1°; O2-C3-C5-O6 -173°; C3-C5-O6-C7 52°; C5-O6-C7-N8 165°; O6-C7-N8-C9 -56° | 0.071
4: C1-O2-C3-O4 0°; O2-C3-C5-O6 -39°; C3-C5-O6-C7 -67°; C5-O6-C7-N8 175°; O6-C7-N8-C9 72° | 0.110

**C#CCCOC(=O)/C=C\C(C)(C)C**

1: C2-C3-C4-O5 -177°; C3-C4-O5-C6 -81°; C4-O5-C6-O7 0°; O5-C6-C8-C9 -178°; C8-C9-C10-C11 179° | 0.000
2: C2-C3-C4-O5 60°; C3-C4-O5-C6 80°; C4-O5-C6-O7 1°; O5-C6-C8-C9 179°; C8-C9-C10-C11 -61° | 0.017
3: C2-C3-C4-O5 -65°; C3-C4-O5-C6 178°; C4-O5-C6-O7 1°; O5-C6-C8-C9 -178°; C8-C9-C10-C11 179° | 0.028

**O=[N+]([O-])[C@H]1CC=CCC1**

conformer: shape; ΔE (eV)
1: O1-N2-C4-C5 -68°; 0.000
2: O1-N2-C4-C5 -3°; 0.027